## Tautomeric equilibria (computed, gas phase, 298.15 K, machine-learned potential, ±0.7 kcal/mol)

{"tautomer_a": "C=CCN=C(O)c1cccc([N+](=O)[O-])c1", "tautomer_b": "C=CCNC(=O)c1cccc([N+](=O)[O-])c1", "delta_h_a_to_b_kcal_per_mol": -12.7, "delta_g_a_to_b_kcal_per_mol": -13.3}
{"tautomer_a": "C=Cc1cccc(C(O)=NCBr)c1", "tautomer_b": "C=Cc1cccc(C(=O)NCBr)c1", "delta_h_a_to_b_kcal_per_mol": -11.7, "delta_g_a_to_b_kcal_per_mol": -11.9}
{"tautomer_a": "C=Cc1cccc(C(O)=NCC(=O)OC)c1", "tautomer_b": "C=Cc1cccc(C(=O)NCC(=O)OC)c1", "delta_h_a_to_b_kcal_per_mol": -12.7, "delta_g_a_to_b_kcal_per_mol": -13.8}
{"tautomer_a": "C=Cc1cccc(C(=O)NC=C(O)OC)c1", "tautomer_b": "C=Cc1cccc(C(=O)NCC(=O)OC)c1", "delta_h_a_to_b_kcal_per_mol": -22.4, "delta_g_a_to_b_kcal_per_mol": -23.2}
{"tautomer_a": "C=Cc1cccc(C(O)=NC=C(O)OC)c1", "tautomer_b": "C=Cc1cccc(C(=O)NCC(=O)OC)c1", "delta_h_a_to_b_kcal_per_mol": -33.0, "delta_g_a_to_b_kcal_per_mol": -33.8}